# Calculated conformers (gas phase, atoms numbered as in the SMILES, hydrogens last, ±0.1 kcal/mol)

## CC(C)(C)c1ncccc1C1CC1

{"conformer": "1", "shape": "C1-C2-C5-N6 -26°; C9-C10-C11-C12 -32°", "relative_energy_kcal_per_mol": 0.00}
{"conformer": "2", "shape": "C1-C2-C5-N6 3°; C9-C10-C11-C12 94°", "relative_energy_kcal_per_mol": 0.45}

## COC(=O)[C@H]1[C@@H](C(=O)OC)CCC[C@H]1S(N)(=O)=O

{"conformer": "1", "shape": "C1-O2-C3-O4 -4°; O2-C3-C5-C6 141°; C5-C6-C7-O8 -5°; C6-C7-O9-C10 179°; C13-C14-S15-N16 174°; C3 on C5 axial; C7 on C6 equatorial; S15 on C14 equatorial", "relative_energy_kcal_per_mol": 0.00}
{"conformer": "2", "shape": "C1-O2-C3-O4 5°; O2-C3-C5-C6 -45°; C5-C6-C7-O8 142°; C6-C7-O9-C10 180°; C13-C14-S15-N16 173°; C3 on C5 axial; C7 on C6 equatorial; S15 on C14 equatorial; hydrogen bond N16-H···O4 2.22 Å", "relative_energy_kcal_per_mol": 1.30}
{"conformer": "3", "shape": "C1-O2-C3-O4 5°; O2-C3-C5-C6 -52°; C5-C6-C7-O8 120°; C6-C7-O9-C10 177°; C13-C14-S15-N16 174°; C3 on C5 axial; C7 on C6 equatorial; S15 on C14 equatorial", "relative_energy_kcal_per_mol": 1.41}
{"conformer": "4", "shape": "C1-O2-C3-O4 -4°; O2-C3-C5-C6 138°; C5-C6-C7-O8 2°; C6-C7-O9-C10 180°; C13-C14-S15-N16 -63°; C3 on C5 axial; C7 on C6 equatorial; S15 on C14 equatorial", "relative_energy_kcal_per_mol": 1.87}

## COC(=O)[C@@H]1[C@H](C(=O)OC)CCC[C@H]1S(N)(=O)=O

{"conformer": "1", "shape": "C1-O2-C3-O4 0°; O2-C3-C5-C6 -45°; C5-C6-C7-O8 -5°; C6-C7-O9-C10 180°; C13-C14-S15-N16 -143°; C3 on C5 equatorial; C7 on C6 axial; S15 on C14 equatorial; hydrogen bond N16-H···O4 1.95 Å", "relative_energy_kcal_per_mol": 0.00}
{"conformer": "2", "shape": "C1-O2-C3-O4 -1°; O2-C3-C5-C6 -39°; C5-C6-C7-O8 -135°; C6-C7-O9-C10 180°; C13-C14-S15-N16 -171°; C3 on C5 axial; C7 on C6 equatorial; S15 on C14 axial", "relative_energy_kcal_per_mol": 1.41}
{"conformer": "3", "shape": "C1-O2-C3-O4 7°; O2-C3-C5-C6 -120°; C5-C6-C7-O8 -67°; C6-C7-O9-C10 -175°; C13-C14-S15-N16 -63°; C3 on C5 equatorial; C7 on C6 axial; S15 on C14 equatorial", "relative_energy_kcal_per_mol": 1.64}
{"conformer": "4", "shape": "C1-O2-C3-O4 -2°; O2-C3-C5-C6 -59°; C5-C6-C7-O8 -134°; C6-C7-O9-C10 -180°; C13-C14-S15-N16 -139°; C3 on C5 equatorial; C7 on C6 axial; S15 on C14 equatorial; hydrogen bond N16-H···O4 2.06 Å", "relative_energy_kcal_per_mol": 1.71}
{"conformer": "5", "shape": "C1-O2-C3-O4 -1°; O2-C3-C5-C6 171°; C5-C6-C7-O8 -147°; C6-C7-O9-C10 180°; C13-C14-S15-N16 -62°; C3 on C5 axial; C7 on C6 equatorial; S15 on C14 axial", "relative_energy_kcal_per_mol": 1.89}

## CC(C)CO[SiH2]c1ccc(C(F)(F)F)cc1

{"conformer": "1", "shape": "C1-C2-C4-O5 -61°; C2-C4-O5-Si6 161°; C4-O5-Si6-C7 -59°; O5-Si6-C7-C8 -45°; C9-C10-C11-F12 -150°", "relative_energy_kcal_per_mol": 0.00}
{"conformer": "2", "shape": "C1-C2-C4-O5 -176°; C2-C4-O5-Si6 -175°; C4-O5-Si6-C7 60°; O5-Si6-C7-C8 51°; C9-C10-C11-F12 49°", "relative_energy_kcal_per_mol": 0.12}
{"conformer": "3", "shape": "C1-C2-C4-O5 -177°; C2-C4-O5-Si6 -178°; C4-O5-Si6-C7 -59°; O5-Si6-C7-C8 118°; C9-C10-C11-F12 -50°", "relative_energy_kcal_per_mol": 0.35}
{"conformer": "4", "shape": "C1-C2-C4-O5 -57°; C2-C4-O5-Si6 -92°; C4-O5-Si6-C7 67°; O5-Si6-C7-C8 62°; C9-C10-C11-F12 -139°", "relative_energy_kcal_per_mol": 0.36}
{"conformer": "5", "shape": "C1-C2-C4-O5 -180°; C2-C4-O5-Si6 100°; C4-O5-Si6-C7 -66°; O5-Si6-C7-C8 126°; C9-C10-C11-F12 -129°", "relative_energy_kcal_per_mol": 0.37}

## C1CS[C@H](CCc2nnn[nH]2)C1

{"conformer": "1", "shape": "S3-C4-C5-C6 54°; C4-C5-C6-C7 53°; C5-C6-C7-N8 96°", "relative_energy_kcal_per_mol": 0.00}
{"conformer": "2", "shape": "S3-C4-C5-C6 53°; C4-C5-C6-C7 55°; C5-C6-C7-N8 89°", "relative_energy_kcal_per_mol": 1.07}
{"conformer": "3", "shape": "S3-C4-C5-C6 -40°; C4-C5-C6-C7 -55°; C5-C6-C7-N8 -80°", "relative_energy_kcal_per_mol": 1.81}
{"conformer": "4", "shape": "S3-C4-C5-C6 62°; C4-C5-C6-C7 179°; C5-C6-C7-N8 -75°", "relative_energy_kcal_per_mol": 2.41}

## C=C/C(CBr)=N/O

{"conformer": "1", "shape": "C1-C2-C3-C4 5°; C2-C3-C4-Br5 -84°; C3-N6-O7-H13 -180°", "relative_energy_kcal_per_mol": 0.00}
{"conformer": "2", "shape": "C1-C2-C3-C4 -157°; C2-C3-C4-Br5 -78°; C3-N6-O7-H13 -178°", "relative_energy_kcal_per_mol": 2.75}